Isomers (computed, gas phase, 298.15 K):

**C15H14O2 (±0.3 kcal/mol)**

isomer: relative enthalpy (kcal/mol)
- C=C(/C=C/c1ccc(OC)cc1)c1ccco1: 0.0
- C=C(/C=C\c1ccc(OC)cc1)c1ccco1: 2.5

**C9H12S (±0.2 kcal/mol)**

- CC(C)/C=C/c1cccs1: 0.0
- CC(C)/C=C\c1cccs1: 2.4

**C5H6FNOS (±0.4 kcal/mol)**

- OCCc1nscc1F: 0.0
- CCOc1ncsc1F: 12.1
- CSc1cc(CF)on1: 27.5
- CSCc1cnoc1F: 30.7

**C15H12FNO (±0.3 kcal/mol)**

- O=C(Cc1ccccc1)/N=C/c1ccc(F)cc1: 0.0
- O=C(Cc1ccccc1)/N=C\c1ccc(F)cc1: 1.5

**C10H19NO3S (±0.2 kcal/mol)**

- NS(=O)(=O)[C@@H]1CCC[C@@H]2CCOCC[C@H]21: 0.0
- NS(=O)(=O)[C@@H]1CCC[C@H]2CCOCC[C@H]21: 1.5
- NS(=O)(=O)[C@@H]1CCC[C@H]2CCOCC[C@@H]21: 2.0
- NS(=O)(=O)[C@@H]1CCC[C@@H]2CCOCC[C@@H]21: 3.4

**C8H10O3S (±0.2 kcal/mol)**

- C=C/C=C(\SC)C(=O)CC(=O)O: 0.0
- C=C/C=C(/SC)C(=O)CC(=O)O: 2.7

**C10H10O2 (±0.2 kcal/mol)**

- COC(=O)/C=C/c1ccccc1: 0.0
- COC(=O)/C=C\c1ccccc1: 5.3

**C3H5NOS (±0.16 kcal/mol)**

- CC(=O)/N=C/S: 0.0
- CC(=O)/N=C\S: 0.5